(AlP)9 clusters by shape (±0.4 kcal/mol), calculated

| shape | neighbours per atom | length × width × height (Å) | energy above the lowest of the shapes tried (kcal/mol) |
| --- | --- | --- | --- |
| stack of 3 rings of 6 atoms | 3.3 | 5.2 × 4.9 × 4.7 | 31.2 |
| hollow cage | 3.0 | 6.4 × 6.0 × 4.4 | 0.0 |

Lowest (Å):
18
Al9P9
Al      0.091      0.673      0.630
P      -1.256      0.140      2.382
Al      0.217      0.690      4.113
P      -0.312      2.305     -0.953
Al     -1.671      2.325      3.024
P      -0.949      2.335      5.239
Al      0.090      3.953      0.614
P      -1.257      4.503      2.361
Al      0.216      3.969      4.098
P       2.329      0.130      0.221
Al      3.170      0.682      2.260
P       2.406      0.151      4.407
Al      1.968      2.308     -0.476
P       4.735      2.325      2.693
Al      3.180      2.332      4.428
P       2.328      4.493      0.200
Al      3.168      3.962      2.245
P       2.405      4.513      4.387

---

(CdO)6 clusters by shape (±0.017 eV)

shape,neighbours per atom,length × width × height (Å),energy above the lowest (eV)
flat sheet,2.3,9.3 × 4.0 × 0.1,0.85
block of 2 × 2 × 3 atoms,3.3,4.3 × 2.5 × 2.4,0.49
six-sided drum,3.0,4.5 × 3.9 × 2.3,0.00
flat ring,2.0,7.8 × 6.8 × 0.0,0.22

Lowest (Å):
12
Cd6O6
O      -1.142     -2.128     -0.635
Cd      1.127     -1.838     -0.548
Cd     -1.165     -1.368      1.319
O       1.102     -1.599      1.535
Cd     -1.162     -0.442     -1.880
O       1.106     -0.523     -2.181
O      -1.135      0.554      2.156
O      -1.130      1.630     -1.561
Cd     -1.155      1.867      0.522
Cd      1.133      0.473      1.854
Cd      1.137      1.399     -1.344
O       1.114      2.159      0.609

---

(KBr)5 clusters by shape (machine-learned potential, ±0.4 kcal/mol)

| shape | neighbours per atom | length × width × height (Å) | energy above the lowest (kcal/mol) |
| --- | --- | --- | --- |
| irregular | 3.4 | 5.9 × 5.9 × 3.7 | 0.0 |
| flat ring | 2.0 | 9.6 × 9.5 × 0.1 | 30.5 |
| flat sheet | 2.6 | 12.4 × 3.3 × 0.1 | 14.4 |

Lowest (Å):
Br 2.597 -0.414 0.146
Br -3.775 -1.408 0.695
K -3.178 1.556 0.746
Br -0.775 1.493 2.582
Br -0.397 -3.312 -1.719
K 1.405 -1.034 -2.564
K 1.144 2.231 0.362
Br -1.065 0.967 -1.709
K -2.914 -1.700 -2.189
K -0.456 -1.420 1.010

---

(NaI)9 clusters by shape (machine-learned potential, ±0.4 kcal/mol)

shape: block of 2 × 3 × 3 atoms, stack of 3 rings of 6 atoms
neighbours per atom: 3.7, 3.3
length × width × height (Å): 6.4 × 6.4 × 3.6, 6.5 × 6.3 × 5.7
energy above the lowest of the shapes tried (kcal/mol): 0.0, 5.6

Lowest (Å):
18
Na9I9
Na      0.316      0.204      0.211
I      -0.313     -0.095      3.126
Na      0.322      0.223      6.038
I      -0.291      3.122     -0.111
Na     -0.113      3.131      3.114
I      -0.289      3.143      6.342
Na      0.363      6.033      0.189
I      -0.264      6.361      3.104
Na      0.365      6.051      6.019
I       3.244      0.026      0.055
Na      2.902      0.052      3.124
I       3.249      0.046      6.193
Na      2.921      3.097      0.059
I       3.027      3.107      3.115
Na      2.920      3.116      6.171
I       3.292      6.163      0.036
Na      2.945      6.165      3.105
I       3.295      6.182      6.173